## Electron affinities of radicals, computed (gas phase, 298.15 K, ±0.02 eV)

radical: anion | electron affinity (eV)
[CH2]C(=O)NC1=NCCO1: [CH2-]C(=O)NC1=NCCO1 | 1.904
COP(=O)(OC)OC(C)C[CH]C(=O)O: COP(=O)(OC)OC(C)C[CH-]C(=O)O | 2.130
CC(=O)[N]C1=NCCO1: CC(=O)[N-]C1=NCCO1 | 2.988
CC(C)(C)c1cnc(C([O])=O)nn1: CC(C)(C)c1cnc(C(=O)[O-])nn1 | 3.662
COP(=O)(OC)OC(C)CCC([O])=O: COP(=O)(OC)OC(C)CCC(=O)[O-] | 3.784